Reaction enthalpies from bond strengths (calculated, isolated molecules, 298.15 K, bond dissociation enthalpies in kJ/mol, from a machine-learned potential, ±2 kJ/mol):

Nc1ccnc(C(F)(F)F)c1 + S → FC(F)(F)c1cc(S)ccn1 + N: ΔH 12.3 kJ/mol
  broken: C-N in Nc1ccnc(C(F)(F)F)c1 449.5, S-H in S 380.5
  formed: C-S in FC(F)(F)c1cc(S)ccn1 369.1, N-H in N 448.6